Computed bonds broken and formed (gas phase, 298.15 K, bond dissociation enthalpies in kcal/mol, machine-learned potential, ±0.5 kcal/mol)

N=CC=CC1CO1 + methane, C -> CC=CC=N + ethylene oxide, C1CO1; broken C-C in N=CC=CC1CO1 107.9, C-H in methane, C 104.7; formed C-C in CC=CC=N 102.9, C-H in ethylene oxide, C1CO1 103.9; ΔH 212.6 - 206.8 = 5.8 kcal/mol